## Ladder of single atoms of O and P, P6O10, calculated

Start (Å):
O -0.05 0.10 -0.03
O 0.04 2.76 -0.05
P 0.03 4.14 -0.10
O 0.02 5.56 0.07
P -0.00 6.94 -0.05
O 0.03 8.12 -0.04
P 2.96 -0.05 -0.00
O 2.86 1.38 -0.05
O 2.94 2.72 -0.10
O 2.90 4.23 -0.00
P 2.84 5.55 -0.02
O 2.88 6.90 -0.11
O 2.91 8.35 -0.04
P 1.45 1.50 -0.08
P 1.40 4.32 -0.05
O 1.40 7.20 -0.09

Relaxed: P6O8 and O2
Energy released: 72.3 eV, ±2%

Relaxed positions (Å):
O (0.49, 0.98, -0.47); O (-1.20, 2.84, -0.49); P (-0.61, 3.88, 0.68); O (1.67, 4.90, 1.94); P (2.58, 6.05, 1.82); O (3.13, 6.91, 2.85); P (1.57, 1.12, 0.77); O (2.23, 2.61, 0.49); O (-0.74, 1.50, -2.65); O (0.97, 3.13, -1.59); P (2.43, 5.45, -1.05); O (4.53, 8.92, -0.86); O (3.37, 9.23, -0.92); P (-0.19, 2.04, -1.44); P (1.41, 3.84, -0.18); O (2.97, 6.33, 0.37)


## Spider of single atoms of H and N, H19N19

Start (Å):
H (0.65, 0.81, 0.05); N (-0.38, 1.02, -0.07); H (-0.93, 0.42, -0.04); N (-1.00, -0.46, -0.13); H (-0.20, -1.04, 0.15); N (0.68, -0.85, -0.03); H (1.85, 0.78, 0.45); N (2.67, 1.21, 0.84); H (3.24, 1.43, 0.10); N (3.89, 1.75, -0.71); H (0.68, 1.95, 0.42); N (1.06, 2.56, 0.85); H (1.29, 3.31, 0.09); N (1.56, 3.87, -0.68); H (-0.77, 1.90, 0.54); N (-1.13, 2.57, 0.90); H (-1.30, 3.17, -0.03); N (-1.68, 3.88, -0.77); H (-1.88, 0.73, 0.51); N (-2.63, 1.09, 0.82); H (-3.36, 1.34, 0.01); N (-3.93, 1.57, -0.78); H (-1.84, -0.75, 0.39); N (-2.60, -1.12, 0.85); H (-3.37, -1.38, 0.17); N (-3.86, -1.66, -0.76); H (-0.87, -1.94, 0.53); N (-1.07, -2.58, 0.89); H (-1.31, -3.27, -0.03); N (-1.41, -3.98, -0.79); H (0.87, -1.92, 0.54); N (1.12, -2.76, 0.89); H (1.44, -3.29, 0.09); N (1.63, -3.80, -0.77); H (1.92, -0.77, 0.58); N (2.71, -1.11, 0.82); H (3.38, -1.35, -0.02); N (3.82, -1.64, -0.63)

Relaxed: 3 H4N2, H3N2, H3N (ammonia), HN2 and 4 N2
Energy released: 10373 kJ/mol, ±2%

Heated to 2200 K, 1.5 ps at each temperature: 3 H4N2, H3N2, H3N (ammonia), 5 N2 and H


## Spider of single atoms of H, Na and O, Na8H22O9

Start (Å):
H (1.96, 0.00, -0.06); Na (1.07, 1.35, -0.03); O (-0.41, 1.68, 0.05); H (-1.59, 0.77, -0.00); H (-1.51, -0.87, 0.00); O (-0.39, -1.61, -0.01); Na (1.07, -1.40, 0.03); H (3.22, 1.35, 0.78); O (4.56, 1.81, 1.42); H (5.60, 2.35, 0.20); H (6.73, 2.83, -1.28); Na (1.32, 3.17, 0.80); H (1.88, 4.42, 1.51); Na (2.35, 5.69, 0.09); H (2.74, 6.81, -1.17); H (-1.31, 3.14, 0.83); O (-1.91, 4.70, 1.41); H (-2.28, 5.63, -0.01); H (-2.75, 6.68, -1.30); H (-3.15, 1.34, 0.86); O (-4.64, 1.88, 1.43); O (-5.65, 2.27, 0.06); O (-6.66, 2.74, -1.17); H (-3.29, -1.36, 0.77); H (-4.62, -1.83, 1.43); H (-5.60, -2.36, 0.09); H (-6.68, -2.81, -1.10); Na (-1.22, -3.26, 0.80); H (-1.87, -4.60, 1.45); O (-2.32, -5.68, 0.08); H (-2.64, -6.71, -1.16); Na (1.29, -3.19, 0.89); H (1.87, -4.57, 1.51); Na (2.34, -5.67, 0.10); H (2.78, -6.67, -1.14); Na (3.19, -1.20, 0.86); H (4.64, -1.92, 1.43); H (5.68, -2.27, 0.06); O (6.67, -2.66, -1.24)

Relaxed: Na8H16O9, 2 H2 (hydrogen) and 2 H
Energy released: 1575 kcal/mol, ±2%

Heated to 2200 K, 1.5 ps at each temperature: Na8H8O5, 2 H2O, O2, 4 H2 and 2 H


## Star of single atoms of O and P, P8O12

Start (Å):
O (0.02, 5.60, -0.03); O (-1.09, 2.45, -0.03); O (-1.37, 0.98, 0.05); O (-2.05, -0.69, 0.12); O (-2.58, -1.95, -0.01); P (-2.94, -3.55, 0.01); O (-1.52, -3.28, 0.05); O (-0.12, -2.20, 0.05); O (1.11, -1.26, -0.03); P (2.34, -0.40, 0.04); P (3.79, 0.50, -0.07); P (5.00, 1.59, 0.07); P (2.42, 1.76, 0.00); P (0.91, 1.74, -0.03); O (-2.34, 1.67, 0.06); O (-4.04, 1.74, 0.03); P (-3.83, 0.60, -0.09); O (1.48, -3.11, 0.03); P (2.71, -4.17, -0.01); O (2.48, -2.13, -0.10)

Relaxed: P5O10, PO2 and P2
Energy released: 1350 kcal/mol, ±2%

Relaxed positions (Å):
O (2.18, 1.72, 0.94); O (-0.42, 3.43, -0.67); O (-0.92, 2.61, 1.85); O (-2.79, 0.07, 1.01); O (-3.46, -0.63, -0.10); P (-3.27, -2.27, -0.07); O (-2.55, -2.72, 1.11); O (-1.06, -1.88, -1.35); O (-0.62, -0.68, -0.96); P (1.06, -0.84, -0.63); P (4.41, -0.43, 0.01); P (6.25, 0.00, 0.15); P (1.07, 1.00, 0.30); P (-0.72, 2.33, 0.23); O (-2.34, 2.23, 2.07); O (-3.91, 2.17, -0.09); P (-2.77, 1.62, 0.61); O (2.59, -3.64, -1.65); P (3.55, -4.83, -1.07); O (4.12, -3.38, -1.58)

Heated to 2200 K, 1.5 ps at each temperature: 2 P2O4, 2 PO2 and P2